Calculated geometry (gas phase, Å, at the energy minimum):

29
C13H13ClNP
H 2.073 -1.087 0.446
C -0.993 -0.947 1.873
C -1.176 -0.746 -3.187
H -1.767 -2.539 -0.397
H -2.450 -2.432 -2.802
C 0.717 -1.152 3.536
P 1.255 1.412 -0.899
H -1.373 -1.030 3.991
C -0.030 -0.953 0.861
C 1.694 -1.171 2.549
H 0.768 3.229 0.603
C -0.628 -1.044 3.210
C 0.042 0.128 -1.438
C 1.315 -1.073 1.216
C -1.745 -1.726 -2.389
N -0.314 0.165 -2.729
H -1.422 -0.677 -4.239
Cl 1.183 -1.271 5.198
C -1.369 -1.777 -1.055
H 0.035 2.848 -2.474
H 2.734 -1.265 2.823
C 1.077 2.604 -2.274
H 0.205 1.708 1.295
C 0.259 2.291 0.378
H -2.038 -0.847 1.612
H 1.623 3.506 -1.996
C -0.446 -0.860 -0.558
H 1.518 2.193 -3.179
H -0.749 2.511 0.026
SMILES: CP(C)c1ncccc1-c1ccc(Cl)cc1

31
C13H13N2O2P
C 1.419 -1.101 0.249
C 0.206 -0.903 -0.417
O 1.897 -4.495 2.487
H -1.738 -1.720 -0.818
C -0.914 1.237 1.838
H 2.556 -2.408 1.537
H -0.908 1.583 2.872
H 0.809 4.322 0.511
P 0.556 1.961 0.997
H -0.433 3.391 -3.440
C -0.605 -3.013 0.457
H -0.498 -0.868 -2.989
C 0.099 3.729 1.082
C -0.014 0.297 -1.257
N 0.819 -4.374 1.926
O -0.098 -5.180 1.994
H -0.859 0.151 1.847
C -0.796 -1.872 -0.310
H -1.370 -3.766 0.558
C -0.375 0.131 -2.591
C -0.541 1.243 -3.403
H -1.846 1.550 1.366
H 0.151 4.031 2.128
C 1.626 -2.237 1.019
H -0.809 1.144 -4.445
H 2.202 -0.362 0.165
C -0.337 2.494 -2.842
C 0.607 -3.171 1.111
C 0.121 1.612 -0.764
H -0.900 3.912 0.691
N -0.027 2.681 -1.557
SMILES: CP(C)c1ncccc1-c1ccc([N+](=O)[O-])cc1

26
C10H14NP
H -1.690 3.033 0.520
C -0.521 0.570 -0.501
H 0.918 -2.607 1.240
C 1.755 -2.018 0.894
C 1.445 -0.956 -0.136
P 0.489 1.994 0.094
C -0.781 -1.758 -0.993
C -2.532 -0.179 -1.325
H -0.335 4.198 0.543
C 0.451 1.616 1.898
C -0.759 3.328 0.040
C 0.041 -0.722 -0.557
H 3.241 -2.088 -0.752
N -1.776 0.830 -0.889
H 2.048 -0.060 -0.081
H -0.969 3.592 -0.993
H -0.572 1.503 2.258
H 1.001 0.697 2.096
H 1.680 -2.938 -1.127
H -0.406 -2.772 -1.038
H 2.504 -1.800 1.640
C -2.085 -1.490 -1.382
H -2.737 -2.278 -1.730
H -3.537 0.079 -1.634
H 0.935 2.428 2.439
C 2.192 -2.202 -0.526
SMILES: CP(C)c1ncccc1C1CC1

26
C9H14NOP
H -0.919 -3.203 -1.702
C 2.698 -0.203 0.654
H 1.593 2.381 -1.860
C -2.198 1.160 1.482
H -3.221 -0.200 0.169
H 2.137 2.504 -0.171
O -1.688 -2.948 0.136
C -2.276 0.257 0.434
H -0.545 -0.831 -2.213
H 0.215 -2.483 -0.558
H 3.240 1.907 -1.439
H 2.582 0.555 1.427
C 2.209 1.921 -1.088
N 0.147 1.431 1.095
C -0.961 1.721 1.774
H -3.072 1.430 2.058
C -1.209 -1.094 -1.390
C 0.074 0.551 0.084
C -1.129 -0.068 -0.292
P 1.660 0.193 -0.808
H -1.584 -2.368 0.894
C -0.828 -2.484 -0.891
H -0.853 2.433 2.583
H 3.740 -0.253 0.338
H 2.418 -1.177 1.054
H -2.230 -1.131 -1.772
SMILES: CP(C)c1ncccc1CCO

19
C6H7NO4S
H -2.310 0.799 0.944
N 0.032 1.150 0.149
C 2.390 0.423 -1.150
C -2.643 -0.167 1.310
S -1.725 -1.403 0.471
C 0.483 -0.080 0.164
H 0.358 3.062 -0.541
C 1.649 -0.523 -0.461
H 2.476 2.495 -1.718
H -3.688 -0.350 1.073
C 0.748 2.055 -0.531
H 1.413 -2.308 0.108
O 2.055 -1.807 -0.407
O -1.954 -2.663 1.080
C 1.927 1.733 -1.185
H 3.299 0.122 -1.649
O -1.841 -1.221 -0.932
H -2.463 -0.275 2.374
O -0.206 -1.041 0.899
SMILES: CS(=O)(=O)Oc1ncccc1O